Calculated conformers (isolated molecules, atoms numbered as in the SMILES, hydrogens last, ±0.1 kcal/mol):

O[C@@H]1CCN[C@@H]2CC[C@@H]2C1:

{"conformer": "1", "shape": "H11-O1-C2-C3 -180°", "energy_above_the_lowest_kcal_per_mol": 0.00}
{"conformer": "2", "shape": "H11-O1-C2-C3 -50°", "energy_above_the_lowest_kcal_per_mol": 0.00}
{"conformer": "3", "shape": "H11-O1-C2-C3 -50°", "energy_above_the_lowest_kcal_per_mol": 0.15}
{"conformer": "4", "shape": "H11-O1-C2-C3 173°", "energy_above_the_lowest_kcal_per_mol": 0.16}
{"conformer": "5", "shape": "H11-O1-C2-C3 51°; hydrogen bond O1-H···N5 2.03 Å", "energy_above_the_lowest_kcal_per_mol": 1.09}

O[C@@H]1CCN[C@H]2CC[C@@H]2C1:

{"conformer": "1", "shape": "H11-O1-C2-C3 70°", "energy_above_the_lowest_kcal_per_mol": 0.00}
{"conformer": "2", "shape": "H11-O1-C2-C3 -171°", "energy_above_the_lowest_kcal_per_mol": 0.28}
{"conformer": "3", "shape": "H11-O1-C2-C3 174°", "energy_above_the_lowest_kcal_per_mol": 0.40}
{"conformer": "4", "shape": "H11-O1-C2-C3 -56°", "energy_above_the_lowest_kcal_per_mol": 1.29}
{"conformer": "5", "shape": "H11-O1-C2-C3 71°", "energy_above_the_lowest_kcal_per_mol": 1.50}

O[C@@H]1CCN[C@H]2CC[C@H]2C1:

{"conformer": "1", "shape": "H11-O1-C2-C3 47°; hydrogen bond O1-H···N5 2.12 Å", "energy_above_the_lowest_kcal_per_mol": 0.00}
{"conformer": "2", "shape": "H11-O1-C2-C3 179°", "energy_above_the_lowest_kcal_per_mol": 1.44}
{"conformer": "3", "shape": "H11-O1-C2-C3 63°", "energy_above_the_lowest_kcal_per_mol": 2.08}
{"conformer": "4", "shape": "H11-O1-C2-C3 -54°", "energy_above_the_lowest_kcal_per_mol": 2.47}
{"conformer": "5", "shape": "H11-O1-C2-C3 175°", "energy_above_the_lowest_kcal_per_mol": 2.76}

CP(C)[C@@H]1CCC[C@@H](B(O)O)C1:

{"conformer": "1", "shape": "C1-P2-C4-C5 -69°; C7-C8-B9-O10 154°; C8-B9-O10-H27 177°; C8-B9-O11-H28 -177°; P2 on C4 equatorial; B9 on C8 axial", "energy_above_the_lowest_kcal_per_mol": 0.00}
{"conformer": "2", "shape": "C1-P2-C4-C5 -175°; C7-C8-B9-O10 156°; C8-B9-O10-H27 -3°; C8-B9-O11-H28 3°; P2 on C4 equatorial; B9 on C8 axial", "energy_above_the_lowest_kcal_per_mol": 0.70}
{"conformer": "3", "shape": "C1-P2-C4-C5 -178°; C7-C8-B9-O10 152°; C8-B9-O10-H27 177°; C8-B9-O11-H28 -177°; P2 on C4 equatorial; B9 on C8 axial", "energy_above_the_lowest_kcal_per_mol": 0.98}
{"conformer": "4", "shape": "C1-P2-C4-C5 -169°; C7-C8-B9-O10 158°; C8-B9-O10-H27 177°; C8-B9-O11-H28 -178°; P2 on C4 axial; B9 on C8 equatorial", "energy_above_the_lowest_kcal_per_mol": 1.29}